**Enthalpies of isomers, computed (gas phase, 298.15 K)**

**C10H17N5O2 (±0.7 kcal/mol)**

isomer: enthalpy above the lowest of these (kcal/mol)
- CO[C@@H]1C[C@@H](NC(=O)c2nc[nH]n2)CN(C)C1: 0.0
- O=C(Nc1c[nH]nn1)[C@@H]1CCNC[C@@H](CO)C1: 5.7
- CN(C)c1cnc(C#CNNCCOCN)o1: 84.3

**C8H9F2N3O2S (±0.3 kcal/mol)**

- O=C(O)[C@@H]1NC[C@H](C(F)F)c2[nH]c(S)nc21: 0.0
- O=C(O)[C@@H]1NC[C@@H](C(F)F)c2[nH]c(S)nc21: 0.1

**C7H12O4S (±0.2 kcal/mol)**

- CC(=O)CC(=O)C[C@@H](O)[S@@](C)=O: 0.0
- CC(=O)CC(=O)C[C@@H](O)[S@](C)=O: 1.5

**C6H7N3 (±0.4 kcal/mol)**

- C=CCC(N)(C#N)C#N: 0.0
- N#CCN1C=CNC=C1: 7.6
- N#CC[C@@H]1C[N@@]1CC#N: 7.8

**C5H6F2O (±0.4 kcal/mol)**

- O[C@@H]1C=C(C(F)F)C1: 0.0
- OCC1=C[C@@H]1C(F)F: 21.5
- COC1=C[C@@H]1C(F)F: 30.1

**C10H12 (±0.2 kcal/mol)**

- C=CC/C=C/C(=C)C#CC: 0.0
- C=CC/C=C\C(=C)C#CC: 3.1

**C8H11N3O2S2 (±0.7 kcal/mol)**

- O=C(O)[C@@H]1CCC[C@H](Sc2nnns2)C1: 0.0
- CC(=O)N[C@@]1(SCc2ncns2)CCO1: 0.4
- O=S(=O)(Nc1cccnc1)[C@@H]1CSCN1: 4.4

**C12H11NO2 (±0.7 kcal/mol)**

- COC(=O)c1ccc(-c2ccccc2)[nH]1: 0.0
- COc1ccc(-c2cccnc2O)cc1: 12.2
- CC(=O)Cc1cccnc1-c1ccco1: 23.8